**Conformers (calculated, isolated molecules, atoms numbered as in the SMILES, hydrogens last, from a machine-learned potential, ±0.4 kJ/mol)**

**CS(=O)(=O)c1c(N)cccc1C/C=C\C(N)=O**

{"conformer": "1", "shape": "C1-S2-C5-C6 73°; C5-C6-N7-H21 35°; C10-C11-C12-C13 96°; C11-C12-C13-C14 -104°; C13-C14-C15-N16 -168°; hydrogen bond N7-H···O4 1.95 Å", "relative_energy_kj_per_mol": 0.0}
{"conformer": "2", "shape": "C1-S2-C5-C6 70°; C5-C6-N7-H21 35°; C10-C11-C12-C13 -98°; C11-C12-C13-C14 102°; C13-C14-C15-N16 170°; hydrogen bond N7-H···O4 1.97 Å", "relative_energy_kj_per_mol": 2.8}
{"conformer": "3", "shape": "C1-S2-C5-C6 -99°; C5-C6-N7-H21 -164°; C10-C11-C12-C13 -86°; C11-C12-C13-C14 -138°; C13-C14-C15-N16 151°; hydrogen bond N7-H···O3 1.86 Å", "relative_energy_kj_per_mol": 8.2}

**CC(=O)N/C=C(/C)Br**

{"conformer": "1", "shape": "C1-C2-N4-C5 179°; C2-N4-C5-C6 -180°", "relative_energy_kj_per_mol": 0.0}
{"conformer": "2", "shape": "C1-C2-N4-C5 1°; C2-N4-C5-C6 179°", "relative_energy_kj_per_mol": 10.4}

**C=CCNC(=O)c1cccc(C(C)C)c1**

{"conformer": "1", "shape": "C1-C2-C3-N4 120°; C2-C3-N4-C5 87°; C3-N4-C5-O6 6°; N4-C5-C7-C8 -22°; C10-C11-C12-C13 119°", "relative_energy_kj_per_mol": 0.0}
{"conformer": "2", "shape": "C1-C2-C3-N4 -121°; C2-C3-N4-C5 -88°; C3-N4-C5-O6 -6°; N4-C5-C7-C8 22°; C10-C11-C12-C13 -63°", "relative_energy_kj_per_mol": 0.5}
{"conformer": "3", "shape": "C1-C2-C3-N4 120°; C2-C3-N4-C5 91°; C3-N4-C5-O6 6°; N4-C5-C7-C8 159°; C10-C11-C12-C13 118°", "relative_energy_kj_per_mol": 1.1}
{"conformer": "4", "shape": "C1-C2-C3-N4 121°; C2-C3-N4-C5 88°; C3-N4-C5-O6 6°; N4-C5-C7-C8 159°; C10-C11-C12-C13 61°", "relative_energy_kj_per_mol": 1.1}
{"conformer": "5", "shape": "C1-C2-C3-N4 119°; C2-C3-N4-C5 149°; C3-N4-C5-O6 -3°; N4-C5-C7-C8 23°; C10-C11-C12-C13 63°", "relative_energy_kj_per_mol": 1.1}

**CC(C)(C)[C@@H]1CCC[C@H](Br)O1**

{"conformer": "1", "shape": "C1-C2-C5-C6 -59°; C2 on C5 equatorial; Br10 on C9 equatorial", "relative_energy_kj_per_mol": 0.0}
{"conformer": "2", "shape": "C1-C2-C5-C6 66°", "relative_energy_kj_per_mol": 18.9}
{"conformer": "3", "shape": "C1-C2-C5-C6 177°", "relative_energy_kj_per_mol": 24.4}

**NCCCO[N+](=O)[O-]**

{"conformer": "1", "shape": "H9-N1-C2-C3 -75°; N1-C2-C3-C4 -61°; C2-C3-C4-O5 -66°; C3-C4-O5-N6 178°; C4-O5-N6-O7 -178°", "relative_energy_kj_per_mol": 0.0}
{"conformer": "2", "shape": "H9-N1-C2-C3 172°; N1-C2-C3-C4 -62°; C2-C3-C4-O5 176°; C3-C4-O5-N6 78°; C4-O5-N6-O7 -176°", "relative_energy_kj_per_mol": 1.8}
{"conformer": "3", "shape": "H9-N1-C2-C3 173°; N1-C2-C3-C4 -62°; C2-C3-C4-O5 -179°; C3-C4-O5-N6 -179°; C4-O5-N6-O7 179°", "relative_energy_kj_per_mol": 2.3}
{"conformer": "4", "shape": "H9-N1-C2-C3 -84°; N1-C2-C3-C4 54°; C2-C3-C4-O5 50°; C3-C4-O5-N6 77°; C4-O5-N6-O7 6°", "relative_energy_kj_per_mol": 2.5}
{"conformer": "5", "shape": "H9-N1-C2-C3 65°; N1-C2-C3-C4 60°; C2-C3-C4-O5 174°; C3-C4-O5-N6 80°; C4-O5-N6-O7 -177°", "relative_energy_kj_per_mol": 2.8}

**COC(=O)CN(C)C(=O)CCN**

{"conformer": "1", "shape": "C1-O2-C3-O4 -1°; O2-C3-C5-N6 -172°; C3-C5-N6-C7 -81°; C5-N6-C8-O9 9°; N6-C8-C10-C11 -174°", "relative_energy_kj_per_mol": 0.0}
{"conformer": "2", "shape": "C1-O2-C3-O4 1°; O2-C3-C5-N6 173°; C3-C5-N6-C7 81°; C5-N6-C8-O9 -9°; N6-C8-C10-C11 178°", "relative_energy_kj_per_mol": 1.7}
{"conformer": "3", "shape": "C1-O2-C3-O4 1°; O2-C3-C5-N6 174°; C3-C5-N6-C7 80°; C5-N6-C8-O9 -11°; N6-C8-C10-C11 -180°", "relative_energy_kj_per_mol": 3.2}
{"conformer": "4", "shape": "C1-O2-C3-O4 -1°; O2-C3-C5-N6 168°; C3-C5-N6-C7 -78°; C5-N6-C8-O9 -169°; N6-C8-C10-C11 175°", "relative_energy_kj_per_mol": 4.4}
{"conformer": "5", "shape": "C1-O2-C3-O4 -2°; O2-C3-C5-N6 1°; C3-C5-N6-C7 81°; C5-N6-C8-O9 -9°; N6-C8-C10-C11 -179°; hydrogen bond N12-H···O9 2.29 Å", "relative_energy_kj_per_mol": 5.1}